## Computed bonds broken and formed (gas phase, 298.15 K, bond dissociation enthalpies in kJ/mol, ±2 kJ/mol)

N#CC=Cc1cccs1 + hydrogen sulfide, S -> 2-mercaptothiophene, Sc1cccs1 + acrylonitrile, C=CC#N: ΔH 48.1 kJ/mol
  broken: C-C in N#CC=Cc1cccs1 526.6, S-H in hydrogen sulfide, S 380.5
  formed: C-S in 2-mercaptothiophene, Sc1cccs1 384.5, C-H in acrylonitrile, C=CC#N 474.5

C#CN1CCN(O)CC1 + chlorine, ClCl -> ON1CCN(Cl)CC1 + chloroacetylene, C#CCl: ΔH 17.5 kJ/mol
  broken: N-C in C#CN1CCN(O)CC1 478.9, Cl-Cl in chlorine, ClCl 242.0
  formed: N-Cl in ON1CCN(Cl)CC1 244.8, C-Cl in chloroacetylene, C#CCl 458.6